**Conformers (calculated, gas phase, atoms numbered as in the SMILES, hydrogens last, from a machine-learned potential, ±0.4 kJ/mol)**

**C=CO[C@H]1CC[C@@H](C(C)C)[C@H]1C**

conformer: shape, ΔE (kJ/mol)
1: C1-C2-O3-C4 1°; C2-O3-C4-C5 166°; C6-C7-C8-C9 179°, 0.00
2: C1-C2-O3-C4 -1°; C2-O3-C4-C5 76°; C6-C7-C8-C9 179°, 1.76
3: C1-C2-O3-C4 163°; C2-O3-C4-C5 171°; C6-C7-C8-C9 -58°, 5.19
4: C1-C2-O3-C4 -165°; C2-O3-C4-C5 73°; C6-C7-C8-C9 179°, 7.65

**N#C[C@H](CO)CCC(=O)O**

1: C2-C3-C4-O5 177°; C3-C4-O5-H14 82°; C2-C3-C6-C7 58°; C3-C6-C7-C8 85°; C6-C7-C8-O9 6°; hydrogen bond O5-H···O9 1.95 Å, 0.00
2: C2-C3-C4-O5 -62°; C3-C4-O5-H14 71°; C2-C3-C6-C7 -58°; C3-C6-C7-C8 -67°; C6-C7-C8-O9 -2°, 5.55
3: C2-C3-C4-O5 177°; C3-C4-O5-H14 -42°; C2-C3-C6-C7 -174°; C3-C6-C7-C8 54°; C6-C7-C8-O9 -75°; hydrogen bond O5-H···O9 2.04 Å, 13.05
4: C2-C3-C4-O5 -56°; C3-C4-O5-H14 68°; C2-C3-C6-C7 56°; C3-C6-C7-C8 -176°; C6-C7-C8-O9 0°, 14.26
5: C2-C3-C4-O5 173°; C3-C4-O5-H14 76°; C2-C3-C6-C7 -56°; C3-C6-C7-C8 -68°; C6-C7-C8-O9 -6°, 14.31

**C#CC[C@@H]1CC[C@H](c2ccc(C)cc2)CC1**

1: C2-C3-C4-C5 -60°; C6-C7-C8-C9 -61°; C3 on C4 axial; C8 on C7 equatorial, 0.00
2: C2-C3-C4-C5 64°; C6-C7-C8-C9 -65°; C3 on C4 axial; C8 on C7 equatorial, 9.04
3: C2-C3-C4-C5 -65°; C6-C7-C8-C9 -65°, 19.61
4: C2-C3-C4-C5 59°; C6-C7-C8-C9 -62°, 20.10
5: C2-C3-C4-C5 59°; C6-C7-C8-C9 123°, 20.33